## Geometry and vibrations, calculated (isolated molecules, Å, at the energy minimum)

### COC(=O)[C@@H]1CO[C@@H](OC)C1, C7H12O4

Frequencies (harmonic, cm-1): 21, 39, 91, 127, 155, 168, 196, 209, 267, 314, 334, 390, 503, 570, 623, 658, 770, 829, 845, 875, 949, 959, 972, 1025, 1041, 1080, 1105, 1122, 1152, 1186, 1187, 1206, 1215, 1229, 1247, 1250, 1264, 1325, 1355, 1394, 1396, 1404, 1477, 1480, 1484, 1497, 1498, 1509, 1523, 1526, 1797, 3016, 3038, 3056, 3065, 3093, 3093, 3101, 3143, 3147, 3151, 3157, 3179
Zero-point energy: 509 kJ/mol
Entropy at 298.15 K (vibrations below 60 cm^-1 counted as 60): 440.4 J/(mol K)
Rotational constants (GHz): 3.255, 0.562, 0.537

23
COC(=O)[C@@H]1CO[C@@H](OC)C1 C7H12O4
H -1.120 -1.952 -0.758
H 3.167 2.221 -1.186
H -0.691 0.033 -2.014
H -1.934 0.863 -0.134
C -0.847 0.905 -0.026
H 0.185 -1.464 1.796
C -2.134 -1.333 2.789
C -0.179 -0.011 -1.054
C -0.281 -1.377 -0.374
O 1.319 1.593 -1.895
O -0.446 0.357 1.222
C -0.545 -1.048 1.098
H -3.135 -1.724 2.943
H 0.636 -1.945 -0.496
H -2.102 -0.280 3.068
H -0.514 1.938 -0.068
O 2.234 -0.224 -0.950
H -1.429 -1.889 3.414
C 2.648 2.072 -2.130
H 2.530 3.013 -2.655
C 1.259 0.402 -1.275
O -1.827 -1.509 1.417
H 3.205 1.360 -2.733

### COC(=O)[C@@H]1CO[C@H](OC)C1, C7H12O4

Frequencies (harmonic, cm-1): 40, 56, 80, 119, 143, 162, 197, 208, 265, 332, 352, 418, 461, 550, 587, 688, 779, 823, 855, 885, 936, 963, 975, 1010, 1040, 1084, 1105, 1116, 1149, 1185, 1187, 1196, 1215, 1220, 1248, 1254, 1262, 1331, 1357, 1380, 1391, 1406, 1478, 1478, 1490, 1496, 1497, 1508, 1521, 1530, 1794, 3015, 3052, 3065, 3068, 3080, 3092, 3097, 3130, 3148, 3152, 3169, 3179
Zero-point energy: 509 kJ/mol
Entropy at 298.15 K (vibrations below 60 cm^-1 counted as 60): 441.9 J/(mol K)
Rotational constants (GHz): 1.687, 0.881, 0.767

23
COC(=O)[C@@H]1CO[C@H](OC)C1 C7H12O4
C 1.296 -0.604 0.307
H 0.546 1.309 -1.428
H -2.743 -1.561 -0.781
C 2.176 -2.012 -1.327
H 1.931 1.302 0.922
H 0.374 2.669 -0.293
C -2.675 -0.583 -0.314
H -2.803 -0.679 0.763
H 2.936 -2.430 -0.672
O -1.394 -0.066 -0.630
C -1.190 1.223 -0.116
C 0.243 1.596 -0.428
O -1.281 1.258 1.285
H 2.552 -1.917 -2.339
H 1.294 -2.646 -1.301
H -1.953 1.906 -0.497
O 1.144 -1.558 1.027
H -3.461 0.065 -0.712
H -0.073 -0.036 2.372
C -0.005 0.914 1.848
H 0.267 1.702 2.548
C 0.978 0.832 0.678
O 1.839 -0.683 -0.915

### COC(=O)[C@@H]1CO[C@@H](S)C1, C6H10O3S

Frequencies (harmonic, cm-1): 26, 40, 96, 155, 174, 188, 245, 289, 327, 370, 393, 464, 614, 652, 695, 753, 827, 841, 881, 937, 953, 967, 985, 1037, 1082, 1102, 1119, 1187, 1210, 1216, 1230, 1248, 1255, 1290, 1329, 1342, 1384, 1400, 1480, 1488, 1497, 1509, 1522, 1796, 2706, 3030, 3066, 3080, 3100, 3131, 3148, 3149, 3150, 3182
Zero-point energy: 421 kJ/mol
Entropy at 298.15 K (vibrations below 60 cm^-1 counted as 60): 423.7 J/(mol K)
Rotational constants (GHz): 3.453, 0.571, 0.544

20
COC(=O)[C@@H]1CO[C@@H](S)C1 C6H10O3S
H 1.904 1.362 -1.136
O -0.730 -1.336 -1.300
H -0.284 4.345 -0.118
H 1.783 -0.488 0.347
C -0.109 -1.216 -0.275
C -1.025 -3.222 0.488
C 0.815 -0.071 0.071
O -0.157 -2.107 0.727
H -0.295 0.190 1.965
H 0.626 0.509 -2.015
H -0.717 -3.753 -0.408
H -0.910 2.188 -1.367
C 0.225 0.767 1.207
H -0.932 -3.855 1.362
S 0.788 3.607 -0.430
O -0.722 1.594 0.549
H 1.007 1.374 1.673
C 0.898 0.952 -1.062
C -0.116 2.038 -0.645
H -2.050 -2.881 0.366

### COC(=O)[C@@H]1CO[C@@H](SC)C1, C7H12O3S

Frequencies (harmonic, cm-1): 24, 38, 84, 102, 147, 153, 163, 177, 222, 258, 326, 372, 424, 466, 616, 653, 703, 742, 758, 831, 862, 929, 946, 951, 979, 983, 989, 1037, 1074, 1095, 1119, 1186, 1206, 1215, 1228, 1248, 1253, 1288, 1328, 1338, 1355, 1382, 1400, 1475, 1480, 1487, 1494, 1497, 1509, 1520, 1797, 3029, 3049, 3066, 3078, 3099, 3102, 3140, 3145, 3148, 3149, 3155, 3181
Zero-point energy: 498 kJ/mol
Entropy at 298.15 K (vibrations below 60 cm^-1 counted as 60): 457.8 J/(mol K)
Rotational constants (GHz): 2.864, 0.452, 0.440

23
COC(=O)[C@@H]1CO[C@@H](SC)C1 C7H12O3S
O 1.010 -0.681 -0.188
H 0.609 3.952 -0.382
H 2.215 -3.014 -0.718
H -1.977 -1.391 0.416
C -0.099 3.969 0.442
H -0.041 -1.286 -1.799
H -1.355 0.487 1.734
C 1.387 -3.622 -1.071
H 0.266 4.592 1.250
H 1.293 -3.535 -2.152
C -0.114 -1.363 -0.717
C -1.365 -0.678 -0.134
C 0.616 -0.160 1.071
H 1.337 0.595 1.367
S -0.136 -3.114 -0.257
H -1.058 4.328 0.080
C -0.713 1.737 0.146
H 0.578 -0.954 1.822
H 1.563 -4.662 -0.810
H -1.966 -0.226 -0.917
O -0.238 2.657 1.001
O -1.021 1.986 -0.991
C -0.791 0.381 0.809